Effects of one substituent, calculated (gas phase, 298.15 K, from a machine-learned potential, ±2 kJ/mol):

**Bond dissociation enthalpy**

{"substituent": "bromo", "molecule": "CC(Br)CCF", "product": "[CH2]C(C)Br + [CH2]F", "bond_dissociation_enthalpy_kj_per_mol": 378}
{"substituent": "methylsulfonyl", "molecule": "CC(CCF)S(C)(=O)=O", "product": "[CH2]C(C)S(C)(=O)=O + [CH2]F", "bond_dissociation_enthalpy_kj_per_mol": 379}
{"substituent": "tert-butyl", "molecule": "CC(CCF)C(C)(C)C", "product": "[CH2]C(C)C(C)(C)C + [CH2]F", "bond_dissociation_enthalpy_kj_per_mol": 380}
{"substituent": "isopropyl", "molecule": "CC(C)C(C)CCF", "product": "[CH2]C(C)C(C)C + [CH2]F", "bond_dissociation_enthalpy_kj_per_mol": 381}
{"substituent": "methylthio", "molecule": "CSC(C)CCF", "product": "[CH2]C(C)SC + [CH2]F", "bond_dissociation_enthalpy_kj_per_mol": 381}
{"substituent": "ethyl", "molecule": "CCC(C)CCF", "product": "[CH2]C(C)CC + [CH2]F", "bond_dissociation_enthalpy_kj_per_mol": 381}
{"substituent": "methyl", "molecule": "CC(C)CCF", "product": "[CH2]C(C)C + [CH2]F", "bond_dissociation_enthalpy_kj_per_mol": 382}
{"substituent": "mercapto", "molecule": "CC(S)CCF", "product": "[CH2]C(C)S + [CH2]F", "bond_dissociation_enthalpy_kj_per_mol": 382}
{"substituent": "aminomethyl", "molecule": "CC(CN)CCF", "product": "[CH2]C(C)CN + [CH2]F", "bond_dissociation_enthalpy_kj_per_mol": 382}
{"substituent": "dimethoxyphosphoryl", "molecule": "COP(=O)(OC)C(C)CCF", "product": "[CH2]C(C)P(=O)(OC)OC + [CH2]F", "bond_dissociation_enthalpy_kj_per_mol": 382}
{"substituent": "benzyl", "molecule": "CC(CCF)Cc1ccccc1", "product": "[CH2]C(C)Cc1ccccc1 + [CH2]F", "bond_dissociation_enthalpy_kj_per_mol": 384}
{"substituent": "dimethylamino", "molecule": "CC(CCF)N(C)C", "product": "[CH2]C(C)N(C)C + [CH2]F", "bond_dissociation_enthalpy_kj_per_mol": 384}
{"substituent": "H", "molecule": "CCCCF", "product": "[CH2]CC + [CH2]F", "bond_dissociation_enthalpy_kj_per_mol": 385}
{"substituent": "chloro", "molecule": "CC(Cl)CCF", "product": "[CH2]C(C)Cl + [CH2]F", "bond_dissociation_enthalpy_kj_per_mol": 385}
{"substituent": "hydroxymethyl", "molecule": "CC(CO)CCF", "product": "[CH2]C(C)CO + [CH2]F", "bond_dissociation_enthalpy_kj_per_mol": 386}
{"substituent": "trifluoromethyl", "molecule": "CC(CCF)C(F)(F)F", "product": "[CH2]C(C)C(F)(F)F + [CH2]F", "bond_dissociation_enthalpy_kj_per_mol": 386}
{"substituent": "cyclopropyl", "molecule": "CC(CCF)C1CC1", "product": "[CH2]C(C)C1CC1 + [CH2]F", "bond_dissociation_enthalpy_kj_per_mol": 386}
{"substituent": "formyl", "molecule": "CC(C=O)CCF", "product": "[CH2]C(C)C=O + [CH2]F", "bond_dissociation_enthalpy_kj_per_mol": 387}
{"substituent": "acetamido", "molecule": "CC(=O)NC(C)CCF", "product": "[CH2]C(C)NC(C)=O + [CH2]F", "bond_dissociation_enthalpy_kj_per_mol": 388}
{"substituent": "diazomethyl", "molecule": "CC(C=[N+]=[N-])CCF", "product": "[CH2]C(C)C=[N+]=[N-] + [CH2]F", "bond_dissociation_enthalpy_kj_per_mol": 388}
{"substituent": "vinyl", "molecule": "C=CC(C)CCF", "product": "[CH2]C(C)C=C + [CH2]F", "bond_dissociation_enthalpy_kj_per_mol": 388}
{"substituent": "amino", "molecule": "CC(N)CCF", "product": "[CH2]C(C)N + [CH2]F", "bond_dissociation_enthalpy_kj_per_mol": 388}
{"substituent": "phenyl", "molecule": "CC(CCF)c1ccccc1", "product": "[CH2]C(C)c1ccccc1 + [CH2]F", "bond_dissociation_enthalpy_kj_per_mol": 388}
{"substituent": "carboxy", "molecule": "CC(CCF)C(=O)O", "product": "[CH2]C(C)C(=O)O + [CH2]F", "bond_dissociation_enthalpy_kj_per_mol": 389}
{"substituent": "peroxycarboxy", "molecule": "CC(CCF)C(=O)OO", "product": "[CH2]C(C)C(=O)OO + [CH2]F", "bond_dissociation_enthalpy_kj_per_mol": 389}
{"substituent": "methoxycarbonyl", "molecule": "COC(=O)C(C)CCF", "product": "[CH2]C(C)C(=O)OC + [CH2]F", "bond_dissociation_enthalpy_kj_per_mol": 389}
{"substituent": "acetoxy", "molecule": "CC(=O)OC(C)CCF", "product": "[CH2]C(C)OC(C)=O + [CH2]F", "bond_dissociation_enthalpy_kj_per_mol": 390}
{"substituent": "hydroxy", "molecule": "CC(O)CCF", "product": "[CH2]C(C)O + [CH2]F", "bond_dissociation_enthalpy_kj_per_mol": 390}
{"substituent": "nitro", "molecule": "CC(CCF)[N+](=O)[O-]", "product": "[CH2]C(C)[N+](=O)[O-] + [CH2]F", "bond_dissociation_enthalpy_kj_per_mol": 390}
{"substituent": "acetyl", "molecule": "CC(=O)C(C)CCF", "product": "[CH2]C(C)C(C)=O + [CH2]F", "bond_dissociation_enthalpy_kj_per_mol": 391}
{"substituent": "fluoro", "molecule": "CC(F)CCF", "product": "[CH2]C(C)F + [CH2]F", "bond_dissociation_enthalpy_kj_per_mol": 391}
{"substituent": "ethynyl", "molecule": "C#CC(C)CCF", "product": "C#CC([CH2])C + [CH2]F", "bond_dissociation_enthalpy_kj_per_mol": 392}
{"substituent": "cyano", "molecule": "CC(C#N)CCF", "product": "[CH2]C(C)C#N + [CH2]F", "bond_dissociation_enthalpy_kj_per_mol": 392}
{"substituent": "carbamoyl", "molecule": "CC(CCF)C(N)=O", "product": "[CH2]C(C)C(N)=O + [CH2]F", "bond_dissociation_enthalpy_kj_per_mol": 392}
{"substituent": "methoxy", "molecule": "COC(C)CCF", "product": "[CH2]C(C)OC + [CH2]F", "bond_dissociation_enthalpy_kj_per_mol": 393}
{"substituent": "phosphonooxy", "molecule": "CC(CCF)OP(=O)(O)O", "product": "[CH2]C(C)OP(=O)(O)O + [CH2]F", "bond_dissociation_enthalpy_kj_per_mol": 397}

{"substituent": "amino", "molecule": "CN(CN)C(=O)CCO", "product": "[CH2]N(CN)C(=O)CCO + [H]", "bond_dissociation_enthalpy_kj_per_mol": 382}
{"substituent": "methyl", "molecule": "CCN(C)C(=O)CCO", "product": "[CH2]N(CC)C(=O)CCO + [H]", "bond_dissociation_enthalpy_kj_per_mol": 384}
{"substituent": "tert-butyl", "molecule": "CN(CC(C)(C)C)C(=O)CCO", "product": "[CH2]N(CC(C)(C)C)C(=O)CCO + [H]", "bond_dissociation_enthalpy_kj_per_mol": 385}
{"substituent": "cyclopropyl", "molecule": "CN(CC1CC1)C(=O)CCO", "product": "[CH2]N(CC1CC1)C(=O)CCO + [H]", "bond_dissociation_enthalpy_kj_per_mol": 385}
{"substituent": "H", "molecule": "CN(C)C(=O)CCO", "product": "[CH2]N(C)C(=O)CCO + [H]", "bond_dissociation_enthalpy_kj_per_mol": 386}
{"substituent": "vinyl", "molecule": "C=CCN(C)C(=O)CCO", "product": "[CH2]N(CC=C)C(=O)CCO + [H]", "bond_dissociation_enthalpy_kj_per_mol": 387}
{"substituent": "dimethylamino", "molecule": "CN(C)CN(C)C(=O)CCO", "product": "[CH2]N(CN(C)C)C(=O)CCO + [H]", "bond_dissociation_enthalpy_kj_per_mol": 388}
{"substituent": "phenyl", "molecule": "CN(Cc1ccccc1)C(=O)CCO", "product": "[CH2]N(Cc1ccccc1)C(=O)CCO + [H]", "bond_dissociation_enthalpy_kj_per_mol": 389}
{"substituent": "chloromethyl", "molecule": "CN(CCCl)C(=O)CCO", "product": "[CH2]N(CCCl)C(=O)CCO + [H]", "bond_dissociation_enthalpy_kj_per_mol": 389}
{"substituent": "hydroxy", "molecule": "CN(CO)C(=O)CCO", "product": "[CH2]N(CO)C(=O)CCO + [H]", "bond_dissociation_enthalpy_kj_per_mol": 389}
{"substituent": "hydroxymethyl", "molecule": "CN(CCO)C(=O)CCO", "product": "[CH2]N(CCO)C(=O)CCO + [H]", "bond_dissociation_enthalpy_kj_per_mol": 390}
{"substituent": "ethyl", "molecule": "CCCN(C)C(=O)CCO", "product": "[CH2]N(CCC)C(=O)CCO + [H]", "bond_dissociation_enthalpy_kj_per_mol": 390}
{"substituent": "isopropyl", "molecule": "CC(C)CN(C)C(=O)CCO", "product": "[CH2]N(CC(C)C)C(=O)CCO + [H]", "bond_dissociation_enthalpy_kj_per_mol": 390}
{"substituent": "acetamido", "molecule": "CC(=O)NCN(C)C(=O)CCO", "product": "[CH2]N(CNC(C)=O)C(=O)CCO + [H]", "bond_dissociation_enthalpy_kj_per_mol": 390}
{"substituent": "benzyl", "molecule": "CN(CCc1ccccc1)C(=O)CCO", "product": "[CH2]N(CCc1ccccc1)C(=O)CCO + [H]", "bond_dissociation_enthalpy_kj_per_mol": 390}
{"substituent": "methylthio", "molecule": "CSCN(C)C(=O)CCO", "product": "[CH2]N(CSC)C(=O)CCO + [H]", "bond_dissociation_enthalpy_kj_per_mol": 390}
{"substituent": "ethynyl", "molecule": "C#CCN(C)C(=O)CCO", "product": "C#CCN([CH2])C(=O)CCO + [H]", "bond_dissociation_enthalpy_kj_per_mol": 391}
{"substituent": "mercapto", "molecule": "CN(CS)C(=O)CCO", "product": "[CH2]N(CS)C(=O)CCO + [H]", "bond_dissociation_enthalpy_kj_per_mol": 391}
{"substituent": "carbamoyl", "molecule": "CN(CC(N)=O)C(=O)CCO", "product": "[CH2]N(CC(N)=O)C(=O)CCO + [H]", "bond_dissociation_enthalpy_kj_per_mol": 392}
{"substituent": "aminomethyl", "molecule": "CN(CCN)C(=O)CCO", "product": "[CH2]N(CCN)C(=O)CCO + [H]", "bond_dissociation_enthalpy_kj_per_mol": 392}
{"substituent": "methoxy", "molecule": "COCN(C)C(=O)CCO", "product": "[CH2]N(COC)C(=O)CCO + [H]", "bond_dissociation_enthalpy_kj_per_mol": 392}
{"substituent": "formyl", "molecule": "CN(CC=O)C(=O)CCO", "product": "[CH2]N(CC=O)C(=O)CCO + [H]", "bond_dissociation_enthalpy_kj_per_mol": 392}
{"substituent": "trifluoromethyl", "molecule": "CN(CC(F)(F)F)C(=O)CCO", "product": "[CH2]N(CC(F)(F)F)C(=O)CCO + [H]", "bond_dissociation_enthalpy_kj_per_mol": 392}
{"substituent": "methoxycarbonyl", "molecule": "COC(=O)CN(C)C(=O)CCO", "product": "[CH2]N(CC(=O)OC)C(=O)CCO + [H]", "bond_dissociation_enthalpy_kj_per_mol": 393}
{"substituent": "cyano", "molecule": "CN(CC#N)C(=O)CCO", "product": "[CH2]N(CC#N)C(=O)CCO + [H]", "bond_dissociation_enthalpy_kj_per_mol": 393}
{"substituent": "acetyl", "molecule": "CC(=O)CN(C)C(=O)CCO", "product": "[CH2]N(CC(C)=O)C(=O)CCO + [H]", "bond_dissociation_enthalpy_kj_per_mol": 395}
{"substituent": "methylsulfonyl", "molecule": "CN(CS(C)(=O)=O)C(=O)CCO", "product": "[CH2]N(CS(C)(=O)=O)C(=O)CCO + [H]", "bond_dissociation_enthalpy_kj_per_mol": 396}
{"substituent": "carboxy", "molecule": "CN(CC(=O)O)C(=O)CCO", "product": "[CH2]N(CC(=O)O)C(=O)CCO + [H]", "bond_dissociation_enthalpy_kj_per_mol": 396}
{"substituent": "acetoxy", "molecule": "CC(=O)OCN(C)C(=O)CCO", "product": "[CH2]N(COC(C)=O)C(=O)CCO + [H]", "bond_dissociation_enthalpy_kj_per_mol": 398}
{"substituent": "nitro", "molecule": "CN(C[N+](=O)[O-])C(=O)CCO", "product": "[CH2]N(C[N+](=O)[O-])C(=O)CCO + [H]", "bond_dissociation_enthalpy_kj_per_mol": 399}
{"substituent": "fluoro", "molecule": "CN(CF)C(=O)CCO", "product": "[CH2]N(CF)C(=O)CCO + [H]", "bond_dissociation_enthalpy_kj_per_mol": 400}
{"substituent": "bromo", "molecule": "CN(CBr)C(=O)CCO", "product": "[CH2]N(CBr)C(=O)CCO + [H]", "bond_dissociation_enthalpy_kj_per_mol": 400}
{"substituent": "chloro", "molecule": "CN(CCl)C(=O)CCO", "product": "[CH2]N(CCl)C(=O)CCO + [H]", "bond_dissociation_enthalpy_kj_per_mol": 409}

**Deprotonation enthalpy**

{"substituent": "dimethylphosphino", "molecule": "CP(C)NC(C(=O)O)C(F)F", "product": "CP(C)N[C-](C(=O)O)C(F)F", "deprotonation_enthalpy_kj_per_mol": 1448}
{"substituent": "dimethylamino", "molecule": "CN(C)NC(C(=O)O)C(F)F", "product": "CN(C)N[C-](C(=O)O)C(F)F", "deprotonation_enthalpy_kj_per_mol": 1454}
{"substituent": "dihydroxyboryl", "molecule": "O=C(O)C(NB(O)O)C(F)F", "product": "O=C(O)[C-](NB(O)O)C(F)F", "deprotonation_enthalpy_kj_per_mol": 1455}
{"substituent": "trimethylsilyl", "molecule": "C[Si](C)(C)NC(C(=O)O)C(F)F", "product": "C[Si](C)(C)N[C-](C(=O)O)C(F)F", "deprotonation_enthalpy_kj_per_mol": 1459}
{"substituent": "isopropyl", "molecule": "CC(C)NC(C(=O)O)C(F)F", "product": "CC(C)N[C-](C(=O)O)C(F)F", "deprotonation_enthalpy_kj_per_mol": 1461}
{"substituent": "cyclopropyl", "molecule": "O=C(O)C(NC1CC1)C(F)F", "product": "O=C(O)[C-](NC1CC1)C(F)F", "deprotonation_enthalpy_kj_per_mol": 1464}
{"substituent": "H", "molecule": "NC(C(=O)O)C(F)F", "product": "N[C-](C(=O)O)C(F)F", "deprotonation_enthalpy_kj_per_mol": 1468}